Computed conformers (isolated molecules, atoms numbered as in the SMILES, hydrogens last, ±0.004 eV)

O=C(O)CCC(=O)C(=O)CCO:

| conformer | shape | relative energy (eV) |
| --- | --- | --- |
| 1 | O1-C2-O3-H13 -1°; O1-C2-C4-C5 6°; C2-C4-C5-C6 62°; C4-C5-C6-O7 15°; C5-C6-C8-O9 -51°; hydrogen bond O12-H···O1 2.08 Å | 0.000 |
| 2 | O1-C2-O3-H13 1°; O1-C2-C4-C5 3°; C2-C4-C5-C6 -64°; C4-C5-C6-O7 -30°; C5-C6-C8-O9 12°; hydrogen bond O12-H···O7 2.20 Å | 0.022 |
| 3 | O1-C2-O3-H13 1°; O1-C2-C4-C5 5°; C2-C4-C5-C6 -61°; C4-C5-C6-O7 -37°; C5-C6-C8-O9 15°; hydrogen bond O12-H···O7 1.97 Å | 0.030 |
| 4 | O1-C2-O3-H13 1°; O1-C2-C4-C5 25°; C2-C4-C5-C6 -45°; C4-C5-C6-O7 143°; C5-C6-C8-O9 -24°; hydrogen bond O12-H···O7 2.09 Å | 0.039 |
| 5 | O1-C2-O3-H13 0°; O1-C2-C4-C5 65°; C2-C4-C5-C6 -60°; C4-C5-C6-O7 122°; C5-C6-C8-O9 -38°; hydrogen bond O12-H···O1 2.05 Å | 0.080 |

c1nc2c([nH]1)N[C@@H](C[C@@H]1CN1)C2:

| conformer | shape | relative energy (eV) |
| --- | --- | --- |
| 1 | N6-C7-C8-C9 -65°; C7-C8-C9-C10 145°; hydrogen bond N6-H···N11 2.13 Å | 0.000 |
| 2 | N6-C7-C8-C9 -176°; C7-C8-C9-C10 148° | 0.090 |
| 3 | N6-C7-C8-C9 -49°; C7-C8-C9-C10 157° | 0.098 |
| 4 | N6-C7-C8-C9 -60°; C7-C8-C9-C10 -86° | 0.109 |
| 5 | N6-C7-C8-C9 61°; C7-C8-C9-C10 -95° | 0.124 |

c1nc2c([nH]1)N[C@@H](C[C@H]1CN1)C2:

| conformer | shape | relative energy (eV) |
| --- | --- | --- |
| 1 | N6-C7-C8-C9 60°; C7-C8-C9-C10 -149° | 0.000 |
| 2 | N6-C7-C8-C9 -61°; C7-C8-C9-C10 -144° | 0.078 |
| 3 | N6-C7-C8-C9 -58°; C7-C8-C9-C10 -143° | 0.106 |
| 4 | N6-C7-C8-C9 -64°; C7-C8-C9-C10 87° | 0.111 |
| 5 | N6-C7-C8-C9 60°; C7-C8-C9-C10 99° | 0.127 |

CCOC(=O)c1cccc(Cl)c1:

| conformer | shape | relative energy (eV) |
| --- | --- | --- |
| 1 | C1-C2-O3-C4 180°; C2-O3-C4-O5 0°; O3-C4-C6-C7 180° | 0.000 |
| 2 | C1-C2-O3-C4 179°; C2-O3-C4-O5 0°; O3-C4-C6-C7 0° | 0.006 |
| 3 | C1-C2-O3-C4 83°; C2-O3-C4-O5 1°; O3-C4-C6-C7 -178° | 0.006 |
| 4 | C1-C2-O3-C4 -83°; C2-O3-C4-O5 -1°; O3-C4-C6-C7 -2° | 0.010 |

CCc1ccc(S)cn1:

| conformer | shape | relative energy (eV) |
| --- | --- | --- |
| 1 | C1-C2-C3-C4 109°; C5-C6-S7-H17 180° | 0.000 |
| 2 | C1-C2-C3-C4 109°; C5-C6-S7-H17 49° | 0.017 |

18
CCc1ccc(S)cn1 conformer 1, 0.000 eV
C -1.53 -0.34 -2.28
C -1.19 0.84 -1.38
C -0.29 0.44 -0.25
C 1.04 0.84 -0.19
C 1.84 0.43 0.86
C 1.28 -0.39 1.84
S 2.28 -0.91 3.20
C -0.06 -0.74 1.70
N -0.83 -0.34 0.69
H -2.23 -0.05 -3.06
H -0.63 -0.73 -2.76
H -1.97 -1.14 -1.69
H -2.11 1.24 -0.95
H -0.72 1.64 -1.96
H 1.45 1.48 -0.97
H 2.88 0.73 0.92
H 1.32 -1.62 3.81
H -0.54 -1.37 2.45

18
CCc1ccc(S)cn1 conformer 2, 0.017 eV
C -1.97 -1.85 -0.77
C -0.47 -1.67 -1.02
C 0.04 -0.42 -0.37
C 0.88 -0.45 0.74
C 1.30 0.73 1.32
C 0.90 1.93 0.75
S 1.33 3.51 1.42
C 0.07 1.88 -0.37
N -0.36 0.74 -0.91
H -2.18 -1.97 0.29
H -2.34 -2.73 -1.29
H -2.51 -0.98 -1.13
H -0.29 -1.60 -2.09
H 0.08 -2.53 -0.64
H 1.19 -1.41 1.15
H 1.93 0.73 2.20
H 2.64 3.27 1.55
H -0.25 2.80 -0.84

CN(C)C1=CCC[C@@H]1CCl:

| conformer | shape | relative energy (eV) |
| --- | --- | --- |
| 1 | C1-N2-C4-C5 -8°; C7-C8-C9-Cl10 72° | 0.000 |
| 2 | C1-N2-C4-C5 -130°; C7-C8-C9-Cl10 66° | 0.032 |
| 3 | C1-N2-C4-C5 -5°; C7-C8-C9-Cl10 171° | 0.091 |
| 4 | C1-N2-C4-C5 149°; C7-C8-C9-Cl10 -61° | 0.128 |